Vibrations (calculated, isolated molecules, harmonic)

N#CC[C@@H]1C(=O)OC[C@@H]1c1cccs1, C10H9NO2S:

Harmonic vibrations (cm^-1): 46, 51, 68, 93, 122, 153, 217, 238, 263, 338, 366, 408, 455, 522, 560, 579, 618, 626, 656, 715, 726, 756, 783, 842, 854, 868, 919, 923, 939, 970, 1011, 1040, 1067, 1081, 1102, 1125, 1176, 1202, 1232, 1235, 1244, 1274, 1297, 1323, 1349, 1386, 1406, 1411, 1472, 1483, 1525, 1579, 1851, 2298, 3041, 3064, 3073, 3097, 3124, 3149, 3209, 3226, 3255
Zero-point energy: 4.716 eV
Entropy at 298.15 K (vibrations below 60 cm^-1 counted as 60): 464.9 J/(mol K)
Rotational constants (GHz): 0.775, 0.644, 0.443

N#CC[C@@H]1C(=O)OC[C@H]1c1cccs1, C10H9NO2S:

Harmonic vibrations (cm^-1): 23, 36, 74, 87, 108, 154, 213, 223, 294, 323, 342, 358, 475, 505, 555, 596, 602, 636, 662, 714, 722, 749, 778, 816, 850, 864, 881, 921, 942, 998, 1055, 1061, 1069, 1092, 1101, 1151, 1174, 1207, 1228, 1235, 1261, 1289, 1319, 1343, 1359, 1381, 1394, 1427, 1468, 1488, 1528, 1585, 1853, 2299, 3036, 3052, 3062, 3072, 3123, 3147, 3209, 3228, 3256
Zero-point energy: 4.715 eV
Entropy at 298.15 K (vibrations below 60 cm^-1 counted as 60): 468.0 J/(mol K)
Rotational constants (GHz): 1.054, 0.440, 0.363

SC1=C[C@@H]2C=CC[C@H]1C2, C8H10S:

Harmonic vibrations (cm^-1): 116, 195, 227, 287, 312, 396, 438, 478, 508, 609, 659, 708, 802, 812, 850, 862, 901, 919, 934, 963, 975, 982, 1022, 1052, 1068, 1107, 1140, 1188, 1204, 1247, 1265, 1302, 1322, 1332, 1352, 1374, 1410, 1474, 1494, 1632, 1677, 2706, 3021, 3057, 3057, 3076, 3099, 3115, 3160, 3183, 3203
Zero-point energy: 4.294 eV
Entropy at 298.15 K (vibrations below 60 cm^-1 counted as 60): 360.6 J/(mol K)
Rotational constants (GHz): 2.599, 1.150, 1.046